Conformers, calculated (gas phase, atoms numbered as in the SMILES, hydrogens last, from a machine-learned potential, ±0.1 kcal/mol)

COC(=O)[C@@H]1C[C@@H]1/C=C\CC(C)=O

conformer  shape                                                                                            energy above the lowest (kcal/mol)
1          C1-O2-C3-O4 1°; O2-C3-C5-C6 -161°; C6-C7-C8-C9 149°; C8-C9-C10-C11 -76°; C9-C10-C11-C12 -71°     0.00
2          C1-O2-C3-O4 0°; O2-C3-C5-C6 -162°; C6-C7-C8-C9 177°; C8-C9-C10-C11 58°; C9-C10-C11-C12 59°       0.12
3          C1-O2-C3-O4 -1°; O2-C3-C5-C6 -179°; C6-C7-C8-C9 -150°; C8-C9-C10-C11 118°; C9-C10-C11-C12 -165°  0.30
4          C1-O2-C3-O4 2°; O2-C3-C5-C6 -141°; C6-C7-C8-C9 -141°; C8-C9-C10-C11 105°; C9-C10-C11-C12 37°     0.78
5          C1-O2-C3-O4 0°; O2-C3-C5-C6 -162°; C6-C7-C8-C9 35°; C8-C9-C10-C11 -96°; C9-C10-C11-C12 -40°      1.37

COC(=O)[C@@H]1C[C@H]1/C=C/CC(C)=O

conformer  shape                                                                                           energy above the lowest (kcal/mol)
1          C1-O2-C3-O4 0°; O2-C3-C5-C6 -149°; C6-C7-C8-C9 -22°; C8-C9-C10-C11 -113°; C9-C10-C11-C12 86°    0.00
2          C1-O2-C3-O4 0°; O2-C3-C5-C6 -147°; C6-C7-C8-C9 -21°; C8-C9-C10-C11 115°; C9-C10-C11-C12 -87°    0.10
3          C1-O2-C3-O4 0°; O2-C3-C5-C6 -148°; C6-C7-C8-C9 92°; C8-C9-C10-C11 123°; C9-C10-C11-C12 -175°    0.13
4          C1-O2-C3-O4 -1°; O2-C3-C5-C6 -147°; C6-C7-C8-C9 -22°; C8-C9-C10-C11 130°; C9-C10-C11-C12 -167°  0.17
5          C1-O2-C3-O4 -1°; O2-C3-C5-C6 -148°; C6-C7-C8-C9 -23°; C8-C9-C10-C11 -112°; C9-C10-C11-C12 -46°  0.59